Computed vibrations (isolated molecules, harmonic)

**C[S@](=O)[C@@H]1COC(=O)[C@H]1[Si](C)(C)C, C8H16O3SSi**

Harmonic vibrations (cm^-1): 28, 61, 76, 104, 115, 142, 147, 155, 176, 177, 186, 197, 220, 237, 243, 265, 275, 303, 343, 450, 531, 576, 641, 659, 679, 684, 705, 706, 718, 738, 759, 782, 823, 866, 870, 881, 903, 944, 952, 977, 1034, 1065, 1101, 1111, 1128, 1188, 1228, 1243, 1276, 1294, 1296, 1303, 1312, 1340, 1396, 1456, 1456, 1458, 1459, 1468, 1472, 1475, 1476, 1536, 1826, 3026, 3029, 3032, 3048, 3052, 3069, 3080, 3109, 3111, 3111, 3113, 3115, 3124, 3127, 3155, 3160
Zero-point energy: 611.0 kJ/mol
Entropy at 298.15 K (vibrations below 60 cm^-1 counted as 60): 539.0 J/(mol K)
Rotational constants (GHz): 0.953, 0.451, 0.391

**C[S@](=O)[C@@H]1COC(=O)[C@@H]1[Si](C)(C)C, C8H16O3SSi**

Harmonic vibrations (cm^-1): 51, 76, 88, 107, 122, 148, 160, 168, 183, 195, 204, 214, 226, 239, 254, 270, 274, 334, 357, 440, 483, 555, 629, 638, 686, 692, 701, 708, 717, 724, 762, 779, 806, 866, 870, 875, 926, 947, 963, 976, 1017, 1068, 1100, 1106, 1147, 1193, 1214, 1234, 1280, 1288, 1292, 1298, 1307, 1341, 1387, 1450, 1458, 1463, 1466, 1472, 1473, 1476, 1484, 1534, 1827, 2988, 3026, 3028, 3030, 3056, 3061, 3099, 3107, 3107, 3110, 3116, 3125, 3126, 3128, 3158, 3170
Zero-point energy: 611.4 kJ/mol
Entropy at 298.15 K (vibrations below 60 cm^-1 counted as 60): 529.9 J/(mol K)
Rotational constants (GHz): 0.849, 0.546, 0.431

**O=C1NC(=O)[C@H](c2ccc(F)cc2)[C@H]1[C@H]1CO1, C12H10FNO3**

Harmonic vibrations (cm^-1): 29, 36, 59, 82, 112, 131, 152, 192, 217, 266, 349, 370, 407, 423, 439, 469, 523, 549, 559, 626, 632, 645, 660, 661, 731, 746, 812, 820, 831, 847, 877, 896, 921, 940, 962, 976, 1002, 1034, 1037, 1104, 1113, 1146, 1170, 1177, 1180, 1195, 1211, 1234, 1260, 1270, 1290, 1308, 1324, 1341, 1355, 1378, 1386, 1438, 1454, 1539, 1555, 1645, 1661, 1805, 1846, 3048, 3055, 3116, 3156, 3169, 3180, 3214, 3217, 3217, 3619
Zero-point energy: 534.7 kJ/mol
Entropy at 298.15 K (vibrations below 60 cm^-1 counted as 60): 498.9 J/(mol K)
Rotational constants (GHz): 0.824, 0.298, 0.257